Computed bonds broken and formed (isolated molecules, 298.15 K, bond dissociation enthalpies in kcal/mol, ±0.5 kcal/mol)

C=C(C)C(=O)CCC=O + hydrogen ([H][H]) → acetaldehyde (CC=O) + C=C(C)C(C)=O: ΔH -9.1 kcal/mol
  broken: C-C in C=C(C)C(=O)CCC=O 78.9, H-H in hydrogen ([H][H]) 104.1
  formed: C-H in acetaldehyde (CC=O) 95.3, C-H in C=C(C)C(C)=O 96.8